Tautomeric equilibria (computed, gas phase, 298.15 K, from a machine-learned potential, ±1.2 kJ/mol)

| tautomer A | tautomer B | ΔH (A to B) (kJ/mol) | ΔG (A to B) (kJ/mol) |
| --- | --- | --- | --- |
| C=CNC(N)=O | CC=NC(=N)O | 60.0 | 59.3 |
| C=CNC(N)=O | C=CN=C(N)O | 60.4 | 60.7 |
| C=CNC(N)=O | C=CNC(=N)O | 62.2 | 60.8 |
| C=CNC(N)=O | CC=NC(N)=O | -3.4 | -6.3 |